Enthalpies of homolysis (computed, gas phase, 298.15 K, ±0.5 kcal/mol)

O=C(O)CNC(=O)NCC1CC1

bond,radicals formed,enthalpy of homolysis (kcal/mol)
C-O,O=[C]CNC(=O)NCC1CC1 + [OH],110.4
C-C,O=[C]O + [CH2]NC(=O)NCC1CC1,86.1
C-N,[CH2]C(=O)O + [NH]C(=O)NCC1CC1,86.2
C-N,[NH]CC(=O)O + O=[C]NCC1CC1,93.8
C-N,O=[C]NCC(=O)O + [NH]CC1CC1,94.6
C-N,[NH]C(=O)NCC(=O)O + [CH2]C1CC1,88.7
C-C,[CH2]NC(=O)NCC(=O)O + [CH]1CC1,92.5
O-H,[O]C(=O)CNC(=O)NCC1CC1 + [H],110.4
C-H,O=C(O)[CH]NC(=O)NCC1CC1 + [H],82.2
N-H,O=C(O)C[N]C(=O)NCC1CC1 + [H],102.1
N-H,O=C(O)CNC(=O)[N]CC1CC1 + [H],103.0
C-H,O=C(O)CNC(=O)N[CH]C1CC1 + [H],92.1
C-H,O=C(O)CNC(=O)NC[C]1CC1 + [H],106.5
C-H,O=C(O)CNC(=O)NCC1[CH]C1 + [H],108.9

O=C(O)CNC(=O)NCS

bond,radicals formed,enthalpy of homolysis (kcal/mol)
C-O,O=[C]CNC(=O)NCS + [OH],110.6
C-C,O=[C]O + [CH2]NC(=O)NCS,86.1
C-N,[CH2]C(=O)O + [NH]C(=O)NCS,87.3
C-N,[NH]CC(=O)O + O=[C]NCS,95.8
C-N,O=[C]NCC(=O)O + [NH]CS,95.1
C-N,[NH]C(=O)NCC(=O)O + [CH2]S,86.2
C-S,[CH2]NC(=O)NCC(=O)O + [SH],69.6
O-H,[O]C(=O)CNC(=O)NCS + [H],110.8
C-H,O=C(O)[CH]NC(=O)NCS + [H],82.9
N-H,O=C(O)C[N]C(=O)NCS + [H],104.3
N-H,O=C(O)CNC(=O)[N]CS + [H],101.9
C-H,O=C(O)CNC(=O)N[CH]S + [H],92.3
S-H,O=C(O)CNC(=O)NC[S] + [H],88.1

O=CCNC(=O)NCC(=O)O

bond,radicals formed,enthalpy of homolysis (kcal/mol)
C-C,[CH]=O + [CH2]NC(=O)NCC(=O)O,78.1
C-N,[CH2]C=O + [NH]C(=O)NCC(=O)O,85.2
C-N,[NH]CC=O + O=[C]NCC(=O)O,95.9
C-N,O=[C]NCC=O + [NH]CC(=O)O,95.3
C-N,[NH]C(=O)NCC=O + [CH2]C(=O)O,87.6
C-C,[CH2]NC(=O)NCC=O + O=[C]O,86.5
C-O,O=[C]CNC(=O)NCC=O + [OH],109.8
C-H,O=[C]CNC(=O)NCC(=O)O + [H],90.7
C-H,O=C[CH]NC(=O)NCC(=O)O + [H],78.6
N-H,O=CC[N]C(=O)NCC(=O)O + [H],104.8
N-H,O=CCNC(=O)[N]CC(=O)O + [H],104.1
C-H,O=CCNC(=O)N[CH]C(=O)O + [H],82.8
O-H,[O]C(=O)CNC(=O)NCC=O + [H],110.8

O=CCNC(=O)NCC1CC1

bond,radicals formed,enthalpy of homolysis (kcal/mol)
C-C,[CH]=O + [CH2]NC(=O)NCC1CC1,78.2
C-N,[CH2]C=O + [NH]C(=O)NCC1CC1,84.3
C-N,[NH]CC=O + O=[C]NCC1CC1,94.9
C-N,O=[C]NCC=O + [NH]CC1CC1,95.1
C-N,[NH]C(=O)NCC=O + [CH2]C1CC1,89.1
C-C,[CH2]NC(=O)NCC=O + [CH]1CC1,92.9
C-H,O=[C]CNC(=O)NCC1CC1 + [H],91.6
C-H,O=C[CH]NC(=O)NCC1CC1 + [H],78.1
N-H,O=CC[N]C(=O)NCC1CC1 + [H],103.7
N-H,O=CCNC(=O)[N]CC1CC1 + [H],102.9
C-H,O=CCNC(=O)N[CH]C1CC1 + [H],93.0
C-H,O=CCNC(=O)NC[C]1CC1 + [H],106.5
C-H,O=CCNC(=O)NCC1[CH]C1 + [H],109.0